Bonds broken and formed, computed (isolated molecules, 298.15 K, bond dissociation enthalpies in kJ/mol, ±2 kJ/mol):

NCCC(=O)C[N+](=O)[O-] + bromine, BrBr -> O=C(CCBr)C[N+](=O)[O-] + NBr
Broken: C-N in NCCC(=O)C[N+](=O)[O-] 363, Br-Br in bromine, BrBr 192
Formed: C-Br in O=C(CCBr)C[N+](=O)[O-] 291, N-Br in NBr 218
ΔH = 555 - 509 = 46 kJ/mol

C=CCPCC(=C)C + chloromethane, CCl -> C=CCPCC + C=C(C)Cl
Broken: C-C in C=CCPCC(=C)C 399, C-Cl in chloromethane, CCl 350
Formed: C-C in C=CCPCC 356, C-Cl in C=C(C)Cl 393
ΔH = 749 - 749 = 0 kJ/mol

CC(=O)CC(O)c1ccccc1 + hydrogen bromide, Br -> CC(=O)CBr + benzyl alcohol, OCc1ccccc1
Broken: C-C in CC(=O)CC(O)c1ccccc1 300, Br-H in hydrogen bromide, Br 365
Formed: C-Br in CC(=O)CBr 262, C-H in benzyl alcohol, OCc1ccccc1 349
ΔH = 665 - 611 = 54 kJ/mol

[N-]=[N+]=CC=CC=O + hydrogen bromide, Br -> O=CC=CBr + diazomethane, C=[N+]=[N-]
Broken: C-C in [N-]=[N+]=CC=CC=O 445, Br-H in hydrogen bromide, Br 365
Formed: C-Br in O=CC=CBr 335, C-H in diazomethane, C=[N+]=[N-] 411
ΔH = 810 - 746 = 64 kJ/mol

C#CCOC=O + ammonia, N -> aminoacetylene, C#CN + methyl formate, COC=O
Broken: C-C in C#CCOC=O 506, N-H in ammonia, N 449
Formed: C-N in aminoacetylene, C#CN 505, C-H in methyl formate, COC=O 417
ΔH = 955 - 922 = 33 kJ/mol

CC(=O)OCNS(=O)(=O)Cc1ccccc1 + water, O -> methanol, CO + O=COCNS(=O)(=O)Cc1ccccc1
Broken: C-C in CC(=O)OCNS(=O)(=O)Cc1ccccc1 401, O-H in water, O 496
Formed: C-O in methanol, CO 384, C-H in O=COCNS(=O)(=O)Cc1ccccc1 418
ΔH = 897 - 802 = 95 kJ/mol

C=Cc1cc(C(=O)O)cc(C(F)(F)F)n1 + hydrogen chloride, Cl -> O=C(O)Cl + C=Cc1cccc(C(F)(F)F)n1
Broken: C-C in C=Cc1cc(C(=O)O)cc(C(F)(F)F)n1 436, Cl-H in hydrogen chloride, Cl 431
Formed: C-Cl in O=C(O)Cl 352, C-H in C=Cc1cccc(C(F)(F)F)n1 472
ΔH = 867 - 824 = 43 kJ/mol